# Conformers, calculated (isolated molecules, atoms numbered as in the SMILES, hydrogens last, ±0.004 eV)

## C#CCO[SiH2]C(F)F

conformer: shape | relative energy (eV)
- 1: C2-C3-O4-Si5 -61°; C3-O4-Si5-C6 84°; O4-Si5-C6-F7 61° | 0.000
- 2: C2-C3-O4-Si5 -66°; C3-O4-Si5-C6 -73°; O4-Si5-C6-F7 57° | 0.003
- 3: C2-C3-O4-Si5 -56°; C3-O4-Si5-C6 -59°; O4-Si5-C6-F7 61° | 0.013
- 4: C2-C3-O4-Si5 -97°; C3-O4-Si5-C6 61°; O4-Si5-C6-F7 176° | 0.016
- 5: C2-C3-O4-Si5 -156°; C3-O4-Si5-C6 -71°; O4-Si5-C6-F7 175° | 0.028

## C#CCO[SiH2]c1ccc(C(F)(F)F)cc1

- 1: C2-C3-O4-Si5 -56°; C3-O4-Si5-C6 -45°; O4-Si5-C6-C7 99°; C8-C9-C10-F11 40° | 0.000
- 2: C2-C3-O4-Si5 70°; C3-O4-Si5-C6 -72°; O4-Si5-C6-C7 -57°; C8-C9-C10-F11 -158° | 0.020
- 3: C2-C3-O4-Si5 -74°; C3-O4-Si5-C6 69°; O4-Si5-C6-C7 63°; C8-C9-C10-F11 -39° | 0.022
- 4: C2-C3-O4-Si5 107°; C3-O4-Si5-C6 -57°; O4-Si5-C6-C7 135°; C8-C9-C10-F11 -157° | 0.038
- 5: C2-C3-O4-Si5 76°; C3-O4-Si5-C6 -173°; O4-Si5-C6-C7 41°; C8-C9-C10-F11 31° | 0.057

## C#CCO[SiH2]c1ccccc1

- 1: C2-C3-O4-Si5 -56°; C3-O4-Si5-C6 -45°; O4-Si5-C6-C7 101° | 0.000
- 2: C2-C3-O4-Si5 -116°; C3-O4-Si5-C6 52°; O4-Si5-C6-C7 45° | 0.041
- 3: C2-C3-O4-Si5 125°; C3-O4-Si5-C6 -50°; O4-Si5-C6-C7 140° | 0.041
- 4: C2-C3-O4-Si5 107°; C3-O4-Si5-C6 -55°; O4-Si5-C6-C7 129° | 0.042
- 5: C2-C3-O4-Si5 -174°; C3-O4-Si5-C6 57°; O4-Si5-C6-C7 -128° | 0.047

## C#CC[SiH2]OCC(F)(F)F

- 1: C2-C3-Si4-O5 -176°; C3-Si4-O5-C6 -102°; Si4-O5-C6-C7 91°; O5-C6-C7-F8 178° | 0.000
- 2: C2-C3-Si4-O5 -59°; C3-Si4-O5-C6 81°; Si4-O5-C6-C7 136°; O5-C6-C7-F8 -61° | 0.003
- 3: C2-C3-Si4-O5 -70°; C3-Si4-O5-C6 61°; Si4-O5-C6-C7 -118°; O5-C6-C7-F8 180° | 0.007
- 4: C2-C3-Si4-O5 -54°; C3-Si4-O5-C6 -27°; Si4-O5-C6-C7 -78°; O5-C6-C7-F8 61° | 0.009
- 5: C2-C3-Si4-O5 180°; C3-Si4-O5-C6 151°; Si4-O5-C6-C7 85°; O5-C6-C7-F8 -61° | 0.016

## C#CC[SiH2]OCC=O

- 1: C2-C3-Si4-O5 173°; C3-Si4-O5-C6 109°; Si4-O5-C6-C7 -57°; O5-C6-C7-O8 7° | 0.000
- 2: C2-C3-Si4-O5 68°; C3-Si4-O5-C6 -48°; Si4-O5-C6-C7 85°; O5-C6-C7-O8 -1° | 0.013
- 3: C2-C3-Si4-O5 65°; C3-Si4-O5-C6 -140°; Si4-O5-C6-C7 -47°; O5-C6-C7-O8 8° | 0.013
- 4: C2-C3-Si4-O5 -61°; C3-Si4-O5-C6 -107°; Si4-O5-C6-C7 51°; O5-C6-C7-O8 -6° | 0.031
- 5: C2-C3-Si4-O5 -63°; C3-Si4-O5-C6 75°; Si4-O5-C6-C7 159°; O5-C6-C7-O8 -179° | 0.050

## C#CC[SiH2]OCCC=C

- 1: C2-C3-Si4-O5 -73°; C3-Si4-O5-C6 66°; Si4-O5-C6-C7 -126°; O5-C6-C7-C8 66°; C6-C7-C8-C9 -118° | 0.000
- 2: C2-C3-Si4-O5 61°; C3-Si4-O5-C6 -89°; Si4-O5-C6-C7 -111°; O5-C6-C7-C8 67°; C6-C7-C8-C9 -113° | 0.020
- 3: C2-C3-Si4-O5 63°; C3-Si4-O5-C6 -78°; Si4-O5-C6-C7 -153°; O5-C6-C7-C8 63°; C6-C7-C8-C9 120° | 0.020
- 4: C2-C3-Si4-O5 180°; C3-Si4-O5-C6 -178°; Si4-O5-C6-C7 -178°; O5-C6-C7-C8 63°; C6-C7-C8-C9 120° | 0.026
- 5: C2-C3-Si4-O5 -62°; C3-Si4-O5-C6 78°; Si4-O5-C6-C7 147°; O5-C6-C7-C8 175°; C6-C7-C8-C9 115° | 0.027